**Deprotonation enthalpies (calculated, gas phase, 298.15 K, machine-learned potential, ±0.6 kcal/mol)**

C=Cc1nccc(C(=O)Cc2nc[nH]c2C(C)(C)C)n1

ion formed	atom	deprotonation enthalpy (kcal/mol)
C=Cc1nccc(C(=O)Cc2nc[n-]c2C(C)(C)C)n1	N	338.9
C=Cc1nccc(C(=O)[CH-]c2nc[nH]c2C(C)(C)C)n1	C	345.2

CC(=O)c1cnc(C(F)(F)F)nc1

ion formed	atom	deprotonation enthalpy (kcal/mol)
[CH2-]C(=O)c1cnc(C(F)(F)F)nc1	C	345.1

C#CC(C)CCCO

ion formed	atom	deprotonation enthalpy (kcal/mol)
[C-]#CC(C)CCCO	C	369.9
C#CC(C)CCC[O-]	O	371.7

C#Cc1ncccc1C(C)(C)C

ion formed	atom	deprotonation enthalpy (kcal/mol)
[C-]#Cc1ncccc1C(C)(C)C	C	366.5

O=C(CCO)Cc1ccc(F)cc1

ion formed	atom	deprotonation enthalpy (kcal/mol)
O=C([CH-]c1ccc(F)cc1)CCO	C	338.9
O=C([CH-]CO)Cc1ccc(F)cc1	C	351.4
O=C(CC[O-])Cc1ccc(F)cc1	O	358.9

C=CC=C(S)C(=O)C(=O)O

ion formed	atom	deprotonation enthalpy (kcal/mol)
C=CC=C(S)C(=O)C(=O)[O-]	O	325.2
C=CC=C([S-])C(=O)C(=O)O	S	325.8

NCc1nc2ccc(C=O)cc2[nH]1

ion formed	atom	deprotonation enthalpy (kcal/mol)
NCc1nc2ccc(C=O)cc2[n-]1	N	330.9